Distorted molecules, calculated positions (pm), displacements from the relaxed shape (pm), forces (nN, ±0.014) and work on the way back, half of force times distance (zJ). Atoms in the order of the SMILES, hydrogens last

**C#CC1=C[C@@H]1CC(=O)O**

{"atoms": ["C", "C", "C", "C", "C", "C", "C", "O", "O", "H", "H", "H", "H", "H", "H"],
 "positions": [[-164.2, -44.3, -286.1], [-117.2, -86.3, -184.0], [-57.2, -132.0, -76.9], [-46.7, -205.6, 36.4], [53.8, -96.8, 30.5], [35.5, 20.4, 125.6], [99.0, 158.5, 74.3], [165.9, 162.1, -20.5], [61.6, 257.9, 146.2], [-208.4, 0.2, -385.4], [-84.1, -301.5, 76.8], [158.3, -116.8, -2.3], [83.1, -6.1, 221.9], [-70.9, 39.3, 151.6], [99.5, 337.7, 107.5]],
 "displacements": [[2.6, -4.0, 6.2], [-0.8, -5.5, 6.2], [-1.3, -8.3, -5.0], [-0.6, 1.2, 8.6], [2.2, -3.5, 1.2], [0.6, -1.3, 0.2], [5.3, 8.9, 2.0], [4.2, 1.6, 5.7], [-0.6, 3.0, -4.6], [2.8, 5.6, -3.2], [-3.1, -5.9, -0.3], [3.7, -4.3, -3.0], [-1.1, -7.2, 1.2], [-0.5, 0.5, 3.6], [-5.3, 5.9, -3.6]],
 "forces": [[-2.867, 2.869, -6.231], [-1.738, 1.145, -3.829], [3.91, -2.97, 10.339], [-1.062, -0.481, -3.975], [-0.098, 0.547, -1.238], [0.55, 1.922, 0.582], [-3.823, -7.78, 2.628], [3.985, 1.039, -5.032], [-1.227, 3.556, 2.644], [1.928, -2.043, 4.498], [0.74, 1.545, 0.074], [-1.283, 0.234, 0.709], [-0.06, 0.457, -0.526], [0.924, -0.324, -0.636], [0.12, 0.283, -0.007]],
 "work": [[29.0], [14.0], [16.0], [17.0], [2.0], [1.0], [42.0], [5.0], [0.0], [10.0], [6.0], [4.0], [2.0], [1.0], [-1.0]]}

Sum of the work: 149 zJ. Energy above the relaxed shape: 151 zJ

**ClC[C@@H]1C[C@@H]1c1ccncc1**

{"atoms": ["Cl", "C", "C", "C", "C", "C", "C", "C", "N", "C", "C", "H", "H", "H", "H", "H", "H", "H", "H", "H", "H"],
 "positions": [[-271.3, -157.4, -20.0], [-216.0, -9.3, 60.9], [-107.9, -48.3, 160.6], [-22.7, 63.2, 214.6], [42.8, -35.5, 111.9], [67.1, -12.1, -25.2], [112.4, 114.1, -60.0], [148.7, 132.5, -192.3], [142.7, 34.4, -284.0], [109.1, -84.8, -249.4], [73.4, -115.9, -109.0], [-189.1, 58.5, -3.7], [-302.4, 25.5, 110.1], [-134.6, -116.9, 232.9], [6.2, 66.8, 311.7], [-24.2, 162.7, 166.4], [98.1, -113.9, 170.9], [120.4, 196.9, 13.5], [181.0, 227.7, -225.7], [114.0, -160.7, -322.5], [36.6, -210.8, -90.2]],
 "displacements": [[-3.0, 0.4, 3.3], [-0.4, 1.8, -4.4], [1.1, -4.3, -3.9], [-3.7, -3.5, 2.5], [6.5, 5.7, -11.6], [-7.9, 1.1, -7.6], [-1.9, 1.3, 1.3], [-0.7, 1.8, 2.5], [-5.2, 1.2, 1.8], [-1.4, 3.1, -6.5], [-0.5, -0.3, 3.1], [-8.7, -0.9, 5.8], [2.1, -3.1, -3.5], [1.8, 2.7, -3.8], [-3.6, -1.2, -4.4], [10.1, -1.5, -1.7], [0.1, 1.7, -1.1], [1.2, 0.5, 6.4], [0.5, -0.5, 4.4], [4.4, 5.6, -5.0], [-6.6, 4.8, -5.9]],
 "forces": [[-0.135, -0.413, -0.904], [-0.829, -6.788, 6.445], [1.699, 4.72, -3.057], [0.402, 1.218, -7.718], [-4.13, -3.727, 9.621], [2.183, 2.059, 1.825], [0.539, 1.893, -1.617], [-0.877, -0.675, 1.141], [1.276, 2.579, -1.891], [-1.126, -1.448, 6.261], [0.754, 1.115, -8.312], [2.828, 5.369, -5.927], [-1.486, 0.768, 1.235], [-0.664, -2.643, 1.588], [1.492, -0.441, 4.096], [-1.166, -0.798, 0.869], [-0.203, 1.242, -2.106], [-0.179, -1.276, -1.039], [0.501, 1.107, -0.655], [-0.226, -1.233, -1.111], [-0.655, -2.625, 1.258]],
 "work": [[1.0], [20.0], [3.0], [13.0], [80.0], [14.0], [0.0], [-1.0], [3.0], [22.0], [13.0], [32.0], [5.0], [7.0], [11.0], [6.0], [-2.0], [4.0], [2.0], [1.0], [8.0]]}

Sum of the work: 243 zJ. Energy above the relaxed shape: 239 zJ

**C[Si](C)(C)CC(=O)[C@@H](O)F**

{"atoms": ["C", "Si", "C", "C", "C", "C", "O", "C", "O", "F", "H", "H", "H", "H", "H", "H", "H", "H", "H", "H", "H", "H", "H"],
 "positions": [[23.7, 210.9, -164.5], [-26.3, 56.6, -88.0], [-52.8, -85.2, -210.8], [-166.6, 70.1, 16.4], [136.6, 1.7, 14.4], [80.7, -127.7, 103.4], [95.9, -239.1, 77.8], [54.9, -99.1, 236.2], [-0.9, -199.6, 296.6], [162.2, -50.1, 311.8], [119.3, 193.6, -243.1], [-61.5, 245.7, -218.0], [36.9, 297.1, -107.7], [33.7, -101.2, -275.8], [-81.4, -168.9, -165.0], [-145.4, -62.4, -272.2], [-166.0, 138.9, 96.3], [-267.6, 120.0, -23.7], [-197.5, -10.8, 73.0], [197.2, -25.9, -44.7], [166.6, 85.9, 80.5], [-19.9, -17.8, 256.6], [52.1, -274.4, 247.3]],
 "displacements": [[-0.9, -2.5, 6.2], [-3.8, 2.7, -1.2], [5.4, -5.1, -0.1], [2.8, -9.6, -9.1], [9.4, 2.3, -3.1], [-13.3, -9.3, 2.8], [-0.8, -5.6, 16.1], [2.9, -5.7, -10.2], [-3.9, 6.6, -6.5], [-6.5, 1.3, 1.6], [6.5, -6.8, -9.7], [-4.9, -3.1, 16.3], [-9.4, 5.5, -9.9], [7.6, -6.6, 2.6], [-4.0, 6.3, -4.0], [0.2, -7.5, -1.3], [-17.1, -15.4, -6.1], [-12.4, 5.3, 8.4], [1.6, 2.1, -2.1], [-9.5, 0.7, 7.8], [7.3, 3.2, 0.2], [-0.5, -5.9, -0.8], [17.0, 5.4, -1.4]],
 "forces": [[3.355, -0.868, -5.489], [5.031, -3.204, -0.523], [-0.52, 6.617, -3.587], [-6.984, 4.468, 0.019], [-18.141, 3.389, 14.056], [7.728, 11.18, -5.936], [0.341, -8.998, -4.41], [-6.419, 9.153, 9.618], [1.903, -7.881, 0.015], [1.521, -0.566, -1.483], [-4.284, 0.993, 3.409], [-1.172, 0.031, -2.232], [1.682, 1.783, 2.555], [-0.431, -0.076, 0.099], [-0.988, -5.67, 3.372], [1.882, 0.108, 0.409], [2.021, 2.161, 1.793], [3.217, -2.473, -0.283], [-0.983, -3.803, 0.78], [13.433, -6.057, -12.552], [-0.226, -1.348, -0.466], [1.012, -0.066, -1.742], [-2.978, 1.128, 2.579]],
 "work": [[17.0], [14.0], [18.0], [31.0], [103.0], [112.0], [10.0], [84.0], [30.0], [6.0], [34.0], [15.0], [16.0], [1.0], [23.0], [0.0], [39.0], [28.0], [6.0], [115.0], [3.0], [-1.0], [24.0]]}

Sum of the work: 730 zJ. Energy above the relaxed shape: 707 zJ

**CC(=O)C(=O)/C=C/[C@@H](O)[SiH3]**

{"atoms": ["C", "C", "O", "C", "O", "C", "C", "C", "O", "Si", "H", "H", "H", "H", "H", "H", "H", "H", "H", "H"],
 "positions": [[-98.0, 384.0, 19.9], [-10.7, 271.5, 35.6], [98.9, 272.1, 101.5], [-52.7, 135.1, -34.7], [-150.2, 137.9, -99.9], [30.3, 21.3, -7.2], [4.8, -93.1, -64.8], [80.5, -220.5, -51.4], [205.5, -207.5, 17.0], [-17.8, -344.8, 52.7], [-194.4, 361.0, 64.7], [-114.1, 407.8, -81.3], [-59.2, 471.6, 73.0], [118.2, 31.6, 55.0], [-81.3, -96.2, -129.1], [96.3, -265.0, -148.6], [260.0, -139.0, -31.6], [-36.5, -290.6, 185.0], [-143.9, -368.1, -19.2], [56.3, -473.4, 54.7]],
 "displacements": [[0.6, -2.3, -2.5], [-4.8, 1.7, -1.7], [0.1, -1.4, 3.7], [-3.1, -4.1, -3.5], [-0.7, -1.8, 0.4], [-5.1, 0.1, 0.6], [-0.7, 2.0, 2.5], [-1.4, 0.8, -0.5], [-0.1, -1.6, 0.0], [0.4, 1.4, 0.9], [2.4, 0.7, 2.6], [-1.0, -1.0, 1.9], [-1.5, -0.5, -1.7], [-1.8, -0.8, -3.3], [0.7, 2.7, 2.4], [-0.4, 0.7, 1.6], [2.0, 0.9, -2.2], [2.1, -0.4, -1.5], [4.2, -1.0, -4.4], [0.4, -0.2, -3.7]],
 "forces": [[-1.075, 2.544, 2.431], [7.53, -3.946, 2.916], [-5.629, 0.276, -3.245], [3.353, 3.757, 4.019], [-4.682, -0.424, -3.491], [2.778, 0.603, 1.574], [-0.628, -2.984, -1.587], [0.466, 0.603, 1.231], [1.293, 2.077, -1.496], [0.418, -0.833, -1.155], [-0.356, -0.216, -0.226], [-0.451, 0.277, -2.077], [0.14, -0.453, -0.328], [-0.325, 0.431, 0.195], [-0.598, -0.287, -0.451], [-0.104, -0.187, -0.822], [-1.488, -1.915, 1.389], [-0.222, 0.288, 0.813], [-0.337, 0.067, 0.15], [-0.085, 0.32, 0.156]],
 "work": [[6.0], [24.0], [6.0], [20.0], [-1.0], [7.0], [5.0], [0.0], [2.0], [1.0], [1.0], [2.0], [0.0], [0.0], [1.0], [1.0], [4.0], [1.0], [1.0], [0.0]]}

Sum of the work: 80 zJ. Energy above the relaxed shape: 81 zJ

**CC(=O)NC(=S)NS**

{"atoms": ["C", "C", "O", "N", "C", "S", "N", "S", "H", "H", "H", "H", "H", "H"],
 "positions": [[149.3, -168.1, -94.7], [73.4, -88.9, -1.3], [100.2, -89.6, 114.4], [-12.4, 8.6, -55.3], [-91.5, 99.8, -0.4], [-189.1, 185.8, -96.5], [-82.8, 104.4, 134.7], [-165.5, 218.1, 226.3], [105.1, -265.8, -82.2], [145.7, -137.1, -198.7], [251.4, -177.1, -67.3], [-17.2, 1.6, -160.1], [-17.9, 42.6, 175.6], [-236.7, 261.2, 112.3]],
 "displacements": [[-1.6, 5.3, 0.0], [-4.8, -8.0, 0.0], [4.4, -6.0, -5.1], [-2.2, 3.9, 6.6], [2.0, -0.2, 1.8], [3.6, -6.0, 2.3], [1.5, -3.6, 4.5], [9.3, 2.2, 0.1], [-2.7, 7.2, 3.0], [1.1, 5.0, -0.1], [-3.5, 1.6, -3.3], [2.4, -0.1, 2.0], [0.8, -1.8, 0.0], [1.7, -4.1, -5.2]],
 "forces": [[-0.549, -2.087, -2.617], [-0.258, 5.476, -1.146], [-0.064, -0.829, 4.674], [3.468, -5.542, -6.131], [-0.748, 0.517, 4.058], [-1.783, 2.006, -1.119], [-1.309, 1.306, -2.843], [-1.493, 1.24, -0.477], [0.092, -1.09, -0.775], [-0.474, -0.055, -0.056], [1.173, 0.238, 0.89], [-0.43, 0.658, 2.818], [1.454, -1.275, 1.282], [0.919, -0.558, 1.439]],
 "work": [[5.0], [21.0], [10.0], [35.0], [-3.0], [11.0], [10.0], [6.0], [5.0], [0.0], [3.0], [-2.0], [-2.0], [2.0]]}

Sum of the work: 101 zJ. Energy above the relaxed shape: 99 zJ

**C=CO[C@@H](C=O)/C=C\c1ccc(C#N)cc1**

{"atoms": ["C", "C", "O", "C", "C", "O", "C", "C", "C", "C", "C", "C", "C", "N", "C", "C", "H", "H", "H", "H", "H", "H", "H", "H", "H", "H", "H"],
 "positions": [[-290.0, -191.8, 157.8], [-184.5, -252.5, 212.2], [-56.9, -206.0, 221.2], [-35.0, -76.6, 167.4], [-104.5, 26.5, 256.0], [-143.4, 133.4, 216.3], [112.9, -54.3, 171.2], [188.0, 1.1, 75.3], [144.1, 54.5, -54.3], [26.1, 127.8, -70.5], [-11.2, 174.6, -195.9], [69.8, 149.2, -306.6], [31.2, 197.3, -436.0], [0.0, 235.8, -540.8], [189.1, 78.2, -291.4], [225.8, 32.4, -166.0], [-384.4, -243.7, 159.2], [-287.0, -94.1, 112.4], [-191.2, -350.7, 256.7], [-74.1, -69.3, 65.6], [-113.7, -3.7, 361.8], [161.3, -91.5, 260.8], [327.2, 3.3, 97.0], [-35.5, 151.4, 15.1], [-102.1, 231.6, -208.0], [251.9, 59.9, -377.3], [318.2, -22.3, -154.0]],
 "displacements": [[0.0, 0.0, 0.0], [0.0, 0.0, 0.0], [0.0, 0.0, 0.0], [0.0, 0.0, 0.0], [0.0, 0.0, 0.0], [0.0, 0.0, 0.0], [0.0, 0.0, 0.0], [0.0, 0.0, 0.0], [0.0, 0.0, 0.0], [0.0, 0.0, 0.0], [0.0, 0.0, 0.0], [0.0, 0.0, 0.0], [0.0, 0.0, 0.0], [0.0, 0.0, 0.0], [0.0, 0.0, 0.0], [0.0, 0.0, 0.0], [0.0, 0.0, 0.0], [0.0, 0.0, 0.0], [0.0, 0.0, 0.0], [0.0, 0.0, 0.0], [0.0, 0.0, 0.0], [0.0, 0.0, 0.0], [32.1, 0.4, 5.0], [0.0, 0.0, 0.0], [0.0, 0.0, 0.0], [0.0, 0.0, 0.0], [0.0, 0.0, 0.0]],
 "forces": [[0.049, 0.004, 0.008], [-0.044, -0.04, -0.003], [0.058, 0.028, -0.006], [-0.112, 0.033, -0.122], [0.002, 0.094, -0.03], [0.026, -0.071, 0.022], [0.735, -0.008, 0.155], [6.183, 0.082, 1.036], [0.578, -0.008, -0.011], [-0.007, 0.015, 0.106], [0.075, -0.057, -0.037], [-0.05, 0.016, 0.047], [-0.016, 0.021, -0.065], [0.016, -0.014, 0.049], [-0.008, -0.022, 0.031], [-0.042, 0.001, -0.093], [-0.026, -0.014, -0.001], [-0.005, 0.004, -0.006], [0.001, 0.032, -0.004], [-0.008, -0.011, 0.032], [-0.003, -0.017, 0.008], [-0.054, 0.017, -0.023], [-7.354, -0.114, -1.147], [-0.005, 0.01, 0.006], [-0.011, 0.003, 0.015], [0.002, -0.002, 0.002], [0.015, 0.017, 0.035]],
 "work": [[0.0], [0.0], [0.0], [0.0], [0.0], [0.0], [0.0], [0.0], [0.0], [0.0], [0.0], [0.0], [0.0], [0.0], [0.0], [0.0], [0.0], [0.0], [0.0], [0.0], [0.0], [0.0], [121.0], [0.0], [0.0], [0.0], [0.0]]}

Sum of the work: 121 zJ. Energy above the relaxed shape: 164 zJ